# Computed bond dissociation enthalpy by substituent (isolated molecules, 298.15 K, from a machine-learned potential, ±0.6 kcal/mol)

substituent             molecule                  product                            bond dissociation enthalpy (kcal/mol)
mercapto                FC(F)(F)CCCCS             FC(F)(F)CC[CH]CS + [H]             97.9
chloro                  FC(F)(F)CCCCCl            FC(F)(F)CC[CH]CCl + [H]            98.4
tert-butyl              CC(C)(C)CCCCC(F)(F)F      CC(C)(C)C[CH]CCC(F)(F)F + [H]      98.5
isopropyl               CC(C)CCCCC(F)(F)F         CC(C)C[CH]CCC(F)(F)F + [H]         98.8
dimethylamino           CN(C)CCCCC(F)(F)F         CN(C)C[CH]CCC(F)(F)F + [H]         98.9
hydroperoxy             OOCCCCC(F)(F)F            OOC[CH]CCC(F)(F)F + [H]            99.1
ethyl                   CCCCCCC(F)(F)F            CCC[CH]CCC(F)(F)F + [H]            99.2
aminomethyl             NCCCCCC(F)(F)F            NCC[CH]CCC(F)(F)F + [H]            99.2
methyl                  CCCCCC(F)(F)F             CC[CH]CCC(F)(F)F + [H]             99.2
amino                   NCCCCC(F)(F)F             NC[CH]CCC(F)(F)F + [H]             99.3
benzyl                  FC(F)(F)CCCCCc1ccccc1     FC(F)(F)CC[CH]CCc1ccccc1 + [H]     99.3
hydroxymethyl           OCCCCCC(F)(F)F            OCC[CH]CCC(F)(F)F + [H]            99.3
formyl                  O=CCCCCC(F)(F)F           O=CC[CH]CCC(F)(F)F + [H]           99.4
phenyl                  FC(F)(F)CCCCc1ccccc1      FC(F)(F)CC[CH]Cc1ccccc1 + [H]      99.6
carbamoyl               NC(=O)CCCCC(F)(F)F        NC(=O)C[CH]CCC(F)(F)F + [H]        99.9
dimethoxyphosphoryloxy  COP(=O)(OC)OCCCCC(F)(F)F  COP(=O)(OC)OC[CH]CCC(F)(F)F + [H]  100.0
acetoxy                 CC(=O)OCCCCC(F)(F)F       CC(=O)OC[CH]CCC(F)(F)F + [H]       100.1
hydroxy                 OCCCCC(F)(F)F             OC[CH]CCC(F)(F)F + [H]             100.1
methoxycarbonyl         COC(=O)CCCCC(F)(F)F       COC(=O)C[CH]CCC(F)(F)F + [H]       100.5
ethynyl                 C#CCCCCC(F)(F)F           C#CC[CH]CCC(F)(F)F + [H]           100.6

substituent       molecule          product                  bond dissociation enthalpy (kcal/mol)
H                 CSSCC=O           C[S] + O=CC[S]           65.0
trifluoromethoxy  O=CCSSCOC(F)(F)F  O=CC[S] + FC(F)(F)OC[S]  65.7
benzyl            O=CCSSCCc1ccccc1  O=CC[S] + [S]CCc1ccccc1  67.0
cyano             N#CCSSCC=O        N#CC[S] + O=CC[S]        67.1
methoxy           COCSSCC=O         COC[S] + O=CC[S]         67.3
vinyl             C=CCSSCC=O        C=CC[S] + O=CC[S]        67.3
carbamoyl         NC(=O)CSSCC=O     NC(=O)C[S] + O=CC[S]     67.5
hydroxymethyl     O=CCSSCCO         O=CC[S] + OCC[S]         68.2

substituent      molecule                      product                               bond dissociation enthalpy (kcal/mol)
H                benzoic acid, O=C(O)c1ccccc1  O=C(O)c1[c]cccc1 + [H]                113.8
aminomethyl      NCc1cccc(C(=O)O)c1            NCc1cc[c]c(C(=O)O)c1 + [H]            114.0
acetyl           CC(=O)c1cccc(C(=O)O)c1        CC(=O)c1cc[c]c(C(=O)O)c1 + [H]        114.0
ethyl            CCc1cccc(C(=O)O)c1            CCc1cc[c]c(C(=O)O)c1 + [H]            114.1
methoxycarbonyl  COC(=O)c1cccc(C(=O)O)c1       COC(=O)c1cc[c]c(C(=O)O)c1 + [H]       114.1
carbamoyl        NC(=O)c1cccc(C(=O)O)c1        NC(=O)c1cc[c]c(C(=O)O)c1 + [H]        114.1
chloromethyl     O=C(O)c1cccc(CCl)c1           O=C(O)c1[c]ccc(CCl)c1 + [H]           114.2
4-pyridyl        O=C(O)c1cccc(-c2ccncc2)c1     O=C(O)c1[c]ccc(-c2ccncc2)c1 + [H]     114.2
cyclopropyl      O=C(O)c1cccc(C2CC2)c1         O=C(O)c1[c]ccc(C2CC2)c1 + [H]         114.3
ethynyl          C#Cc1cccc(C(=O)O)c1           C#Cc1cc[c]c(C(=O)O)c1 + [H]           114.3
methylsulfonyl   CS(=O)(=O)c1cccc(C(=O)O)c1    CS(=O)(=O)c1cc[c]c(C(=O)O)c1 + [H]    114.5
acetoxy          CC(=O)Oc1cccc(C(=O)O)c1       CC(=O)Oc1cc[c]c(C(=O)O)c1 + [H]       114.5
acetamido        CC(=O)Nc1cccc(C(=O)O)c1       CC(=O)Nc1cc[c]c(C(=O)O)c1 + [H]       114.6
chloro           O=C(O)c1cccc(Cl)c1            O=C(O)c1[c]ccc(Cl)c1 + [H]            114.7
nitro            O=C(O)c1cccc([N+](=O)[O-])c1  O=C(O)c1[c]ccc([N+](=O)[O-])c1 + [H]  114.8